Computed bond strengths (gas phase, 298.15 K, ±0.5 kcal/mol):

C#CC(C)CCS:

{"bond": "C-C", "radicals_formed": "[C]#C + C[CH]CCS", "bond_dissociation_enthalpy_kcal_per_mol": 124.2}
{"bond": "C-C", "radicals_formed": "C#C[CH]CCS + [CH3] (methyl radical)", "bond_dissociation_enthalpy_kcal_per_mol": 78.8}
{"bond": "C-C", "radicals_formed": "C#C[CH]C + [CH2]CS", "bond_dissociation_enthalpy_kcal_per_mol": 77.2}
{"bond": "C-C", "radicals_formed": "C#CC([CH2])C + [CH2]S", "bond_dissociation_enthalpy_kcal_per_mol": 85.1}
{"bond": "C-S", "radicals_formed": "C#CC(C)C[CH2] + [SH] (sulfanyl radical)", "bond_dissociation_enthalpy_kcal_per_mol": 75.1}
{"bond": "C-H", "radicals_formed": "[C]#CC(C)CCS + [H] (hydrogen atom)", "bond_dissociation_enthalpy_kcal_per_mol": 132.8}
{"bond": "C-H", "radicals_formed": "C#C[C](C)CCS + [H] (hydrogen atom)", "bond_dissociation_enthalpy_kcal_per_mol": 87.3}
{"bond": "C-H", "radicals_formed": "C#CC([CH2])CCS + [H] (hydrogen atom)", "bond_dissociation_enthalpy_kcal_per_mol": 102.5}
{"bond": "C-H", "radicals_formed": "C#CC(C)[CH]CS + [H] (hydrogen atom)", "bond_dissociation_enthalpy_kcal_per_mol": 99.1}
{"bond": "C-H", "radicals_formed": "C#CC(C)C[CH]S + [H] (hydrogen atom)", "bond_dissociation_enthalpy_kcal_per_mol": 94.1}
{"bond": "S-H", "radicals_formed": "C#CC(C)CC[S] + [H] (hydrogen atom)", "bond_dissociation_enthalpy_kcal_per_mol": 86.7}

C#CC(C)CCSC:

{"bond": "C-C", "radicals_formed": "[C]#C + C[CH]CCSC", "bond_dissociation_enthalpy_kcal_per_mol": 124.2}
{"bond": "C-C", "radicals_formed": "C#C[CH]CCSC + [CH3] (methyl radical)", "bond_dissociation_enthalpy_kcal_per_mol": 78.9}
{"bond": "C-C", "radicals_formed": "C#C[CH]C + [CH2]CSC", "bond_dissociation_enthalpy_kcal_per_mol": 77.2}
{"bond": "C-C", "radicals_formed": "C#CC([CH2])C + [CH2]SC", "bond_dissociation_enthalpy_kcal_per_mol": 83.4}
{"bond": "C-S", "radicals_formed": "C#CC(C)C[CH2] + C[S]", "bond_dissociation_enthalpy_kcal_per_mol": 73.2}
{"bond": "C-S", "radicals_formed": "C#CC(C)CC[S] + [CH3] (methyl radical)", "bond_dissociation_enthalpy_kcal_per_mol": 73.1}
{"bond": "C-H", "radicals_formed": "[C]#CC(C)CCSC + [H] (hydrogen atom)", "bond_dissociation_enthalpy_kcal_per_mol": 132.9}
{"bond": "C-H", "radicals_formed": "C#C[C](C)CCSC + [H] (hydrogen atom)", "bond_dissociation_enthalpy_kcal_per_mol": 87.1}
{"bond": "C-H", "radicals_formed": "C#CC([CH2])CCSC + [H] (hydrogen atom)", "bond_dissociation_enthalpy_kcal_per_mol": 103.0}
{"bond": "C-H", "radicals_formed": "C#CC(C)[CH]CSC + [H] (hydrogen atom)", "bond_dissociation_enthalpy_kcal_per_mol": 99.0}
{"bond": "C-H", "radicals_formed": "C#CC(C)C[CH]SC + [H] (hydrogen atom)", "bond_dissociation_enthalpy_kcal_per_mol": 93.0}
{"bond": "C-H", "radicals_formed": "C#CC(C)CCS[CH2] + [H] (hydrogen atom)", "bond_dissociation_enthalpy_kcal_per_mol": 93.1}

C#CC(C)CC[N+](=O)[O-]:

{"bond": "C-C", "radicals_formed": "[C]#C + C[CH]CC[N+](=O)[O-]", "bond_dissociation_enthalpy_kcal_per_mol": 124.1}
{"bond": "C-C", "radicals_formed": "C#C[CH]CC[N+](=O)[O-] + [CH3] (methyl radical)", "bond_dissociation_enthalpy_kcal_per_mol": 79.4}
{"bond": "C-C", "radicals_formed": "C#C[CH]C + [CH2]C[N+](=O)[O-]", "bond_dissociation_enthalpy_kcal_per_mol": 79.5}
{"bond": "C-C", "radicals_formed": "C#CC([CH2])C + [CH2][N+](=O)[O-]", "bond_dissociation_enthalpy_kcal_per_mol": 92.4}
{"bond": "C-H", "radicals_formed": "[C]#CC(C)CC[N+](=O)[O-] + [H] (hydrogen atom)", "bond_dissociation_enthalpy_kcal_per_mol": 133.3}
{"bond": "C-H", "radicals_formed": "C#C[C](C)CC[N+](=O)[O-] + [H] (hydrogen atom)", "bond_dissociation_enthalpy_kcal_per_mol": 87.2}
{"bond": "C-H", "radicals_formed": "C#CC([CH2])CC[N+](=O)[O-] + [H] (hydrogen atom)", "bond_dissociation_enthalpy_kcal_per_mol": 103.0}
{"bond": "C-H", "radicals_formed": "C#CC(C)[CH]C[N+](=O)[O-] + [H] (hydrogen atom)", "bond_dissociation_enthalpy_kcal_per_mol": 100.6}
{"bond": "C-H", "radicals_formed": "C#CC(C)C[CH][N+](=O)[O-] + [H] (hydrogen atom)", "bond_dissociation_enthalpy_kcal_per_mol": 96.8}
{"bond": "C-N", "radicals_formed": "C#CC(C)C[CH2] + O=[N+][O-]", "bond_dissociation_enthalpy_kcal_per_mol": 62.4}

C#CCCC(C)C#C:

{"bond": "C-C", "radicals_formed": "[C]#C + C#CC(C)C[CH2]", "bond_dissociation_enthalpy_kcal_per_mol": 125.2}
{"bond": "C-C", "radicals_formed": "C#C[CH2] + C#CC([CH2])C", "bond_dissociation_enthalpy_kcal_per_mol": 80.0}
{"bond": "C-C", "radicals_formed": "C#CC[CH2] + C#C[CH]C", "bond_dissociation_enthalpy_kcal_per_mol": 78.7}
{"bond": "C-C", "radicals_formed": "C#C[CH]CCC#C + [CH3] (methyl radical)", "bond_dissociation_enthalpy_kcal_per_mol": 78.6}
{"bond": "C-C", "radicals_formed": "C#CCC[CH]C + [C]#C", "bond_dissociation_enthalpy_kcal_per_mol": 123.8}
{"bond": "C-H", "radicals_formed": "[C]#CCCC(C)C#C + [H] (hydrogen atom)", "bond_dissociation_enthalpy_kcal_per_mol": 133.2}
{"bond": "C-H", "radicals_formed": "C#C[CH]CC(C)C#C + [H] (hydrogen atom)", "bond_dissociation_enthalpy_kcal_per_mol": 89.3}
{"bond": "C-H", "radicals_formed": "C#CC[CH]C(C)C#C + [H] (hydrogen atom)", "bond_dissociation_enthalpy_kcal_per_mol": 101.2}
{"bond": "C-H", "radicals_formed": "C#CCC[C](C)C#C + [H] (hydrogen atom)", "bond_dissociation_enthalpy_kcal_per_mol": 86.9}
{"bond": "C-H", "radicals_formed": "C#CCCC([CH2])C#C + [H] (hydrogen atom)", "bond_dissociation_enthalpy_kcal_per_mol": 102.2}
{"bond": "C-H", "radicals_formed": "[C]#CC(C)CCC#C + [H] (hydrogen atom)", "bond_dissociation_enthalpy_kcal_per_mol": 132.5}

C#CCCC(C)C1CC1:

{"bond": "C-C", "radicals_formed": "[C]#C + [CH2]CC(C)C1CC1", "bond_dissociation_enthalpy_kcal_per_mol": 125.7}
{"bond": "C-C", "radicals_formed": "C#C[CH2] + [CH2]C(C)C1CC1", "bond_dissociation_enthalpy_kcal_per_mol": 79.3}
{"bond": "C-C", "radicals_formed": "C#CC[CH2] + C[CH]C1CC1", "bond_dissociation_enthalpy_kcal_per_mol": 87.9}
{"bond": "C-C", "radicals_formed": "C#CCC[CH]C1CC1 + [CH3] (methyl radical)", "bond_dissociation_enthalpy_kcal_per_mol": 87.4}
{"bond": "C-C", "radicals_formed": "C#CCC[CH]C + [CH]1CC1", "bond_dissociation_enthalpy_kcal_per_mol": 98.0}
{"bond": "C-H", "radicals_formed": "[C]#CCCC(C)C1CC1 + [H] (hydrogen atom)", "bond_dissociation_enthalpy_kcal_per_mol": 133.0}
{"bond": "C-H", "radicals_formed": "C#C[CH]CC(C)C1CC1 + [H] (hydrogen atom)", "bond_dissociation_enthalpy_kcal_per_mol": 89.4}
{"bond": "C-H", "radicals_formed": "C#CC[CH]C(C)C1CC1 + [H] (hydrogen atom)", "bond_dissociation_enthalpy_kcal_per_mol": 100.2}
{"bond": "C-H", "radicals_formed": "C#CCC[C](C)C1CC1 + [H] (hydrogen atom)", "bond_dissociation_enthalpy_kcal_per_mol": 96.4}
{"bond": "C-H", "radicals_formed": "C#CCCC([CH2])C1CC1 + [H] (hydrogen atom)", "bond_dissociation_enthalpy_kcal_per_mol": 101.7}
{"bond": "C-H", "radicals_formed": "C#CCCC(C)[C]1CC1 + [H] (hydrogen atom)", "bond_dissociation_enthalpy_kcal_per_mol": 106.3}
{"bond": "C-H", "radicals_formed": "C#CCCC(C)C1[CH]C1 + [H] (hydrogen atom)", "bond_dissociation_enthalpy_kcal_per_mol": 108.6}

C#CCCC(C)C=C:

{"bond": "C-C", "radicals_formed": "[C]#C + [CH2]CC(C)C=C", "bond_dissociation_enthalpy_kcal_per_mol": 125.6}
{"bond": "C-C", "radicals_formed": "C#C[CH2] + [CH2]C(C)C=C", "bond_dissociation_enthalpy_kcal_per_mol": 79.6}
{"bond": "C-C", "radicals_formed": "C#CC[CH2] + C=C[CH]C", "bond_dissociation_enthalpy_kcal_per_mol": 75.1}
{"bond": "C-C", "radicals_formed": "C#CCC[CH]C=C + [CH3] (methyl radical)", "bond_dissociation_enthalpy_kcal_per_mol": 76.1}
{"bond": "C-C", "radicals_formed": "C#CCC[CH]C + [CH]=C (vinyl radical)", "bond_dissociation_enthalpy_kcal_per_mol": 99.7}
{"bond": "C-H", "radicals_formed": "[C]#CCCC(C)C=C + [H] (hydrogen atom)", "bond_dissociation_enthalpy_kcal_per_mol": 133.1}
{"bond": "C-H", "radicals_formed": "C#C[CH]CC(C)C=C + [H] (hydrogen atom)", "bond_dissociation_enthalpy_kcal_per_mol": 89.6}
{"bond": "C-H", "radicals_formed": "C#CC[CH]C(C)C=C + [H] (hydrogen atom)", "bond_dissociation_enthalpy_kcal_per_mol": 100.5}
{"bond": "C-H", "radicals_formed": "C#CCC[C](C)C=C + [H] (hydrogen atom)", "bond_dissociation_enthalpy_kcal_per_mol": 84.1}
{"bond": "C-H", "radicals_formed": "C#CCCC([CH2])C=C + [H] (hydrogen atom)", "bond_dissociation_enthalpy_kcal_per_mol": 101.9}
{"bond": "C-H", "radicals_formed": "C#CCCC(C)[C]=C + [H] (hydrogen atom)", "bond_dissociation_enthalpy_kcal_per_mol": 107.8}
{"bond": "C-H", "radicals_formed": "[CH]=CC(C)CCC#C + [H] (hydrogen atom)", "bond_dissociation_enthalpy_kcal_per_mol": 111.3}

C#CCCC(C)C=O:

{"bond": "C-C", "radicals_formed": "[C]#C + [CH2]CC(C)C=O", "bond_dissociation_enthalpy_kcal_per_mol": 126.1}
{"bond": "C-C", "radicals_formed": "C#C[CH2] + [CH2]C(C)C=O", "bond_dissociation_enthalpy_kcal_per_mol": 79.3}
{"bond": "C-C", "radicals_formed": "C#CC[CH2] + C[CH]C=O", "bond_dissociation_enthalpy_kcal_per_mol": 80.0}
{"bond": "C-C", "radicals_formed": "C#CCC[CH]C=O + [CH3] (methyl radical)", "bond_dissociation_enthalpy_kcal_per_mol": 80.6}
{"bond": "C-C", "radicals_formed": "C#CCC[CH]C + [CH]=O (formyl radical)", "bond_dissociation_enthalpy_kcal_per_mol": 82.7}
{"bond": "C-H", "radicals_formed": "[C]#CCCC(C)C=O + [H] (hydrogen atom)", "bond_dissociation_enthalpy_kcal_per_mol": 133.0}
{"bond": "C-H", "radicals_formed": "C#C[CH]CC(C)C=O + [H] (hydrogen atom)", "bond_dissociation_enthalpy_kcal_per_mol": 89.4}
{"bond": "C-H", "radicals_formed": "C#CC[CH]C(C)C=O + [H] (hydrogen atom)", "bond_dissociation_enthalpy_kcal_per_mol": 100.1}
{"bond": "C-H", "radicals_formed": "C#CCC[C](C)C=O + [H] (hydrogen atom)", "bond_dissociation_enthalpy_kcal_per_mol": 87.2}
{"bond": "C-H", "radicals_formed": "C#CCCC([CH2])C=O + [H] (hydrogen atom)", "bond_dissociation_enthalpy_kcal_per_mol": 102.0}
{"bond": "C-H", "radicals_formed": "C#CCCC(C)[C]=O + [H] (hydrogen atom)", "bond_dissociation_enthalpy_kcal_per_mol": 89.5}

C#CCCC(C)CC:

{"bond": "C-C", "radicals_formed": "[C]#C + [CH2]CC(C)CC", "bond_dissociation_enthalpy_kcal_per_mol": 125.3}
{"bond": "C-C", "radicals_formed": "C#C[CH2] + [CH2]C(C)CC", "bond_dissociation_enthalpy_kcal_per_mol": 78.4}
{"bond": "C-C", "radicals_formed": "C#CC[CH2] + C[CH]CC", "bond_dissociation_enthalpy_kcal_per_mol": 88.1}
{"bond": "C-C", "radicals_formed": "C#CCC[CH]CC + [CH3] (methyl radical)", "bond_dissociation_enthalpy_kcal_per_mol": 87.9}
{"bond": "C-C", "radicals_formed": "C#CCC[CH]C + [CH2]C (ethyl radical)", "bond_dissociation_enthalpy_kcal_per_mol": 86.7}
{"bond": "C-C", "radicals_formed": "C#CCCC([CH2])C + [CH3] (methyl radical)", "bond_dissociation_enthalpy_kcal_per_mol": 89.0}
{"bond": "C-H", "radicals_formed": "[C]#CCCC(C)CC + [H] (hydrogen atom)", "bond_dissociation_enthalpy_kcal_per_mol": 133.1}
{"bond": "C-H", "radicals_formed": "C#C[CH]CC(C)CC + [H] (hydrogen atom)", "bond_dissociation_enthalpy_kcal_per_mol": 88.9}
{"bond": "C-H", "radicals_formed": "C#CC[CH]C(C)CC + [H] (hydrogen atom)", "bond_dissociation_enthalpy_kcal_per_mol": 99.6}
{"bond": "C-H", "radicals_formed": "C#CCC[C](C)CC + [H] (hydrogen atom)", "bond_dissociation_enthalpy_kcal_per_mol": 97.1}
{"bond": "C-H", "radicals_formed": "C#CCCC([CH2])CC + [H] (hydrogen atom)", "bond_dissociation_enthalpy_kcal_per_mol": 101.5}
{"bond": "C-H", "radicals_formed": "C#CCCC(C)[CH]C + [H] (hydrogen atom)", "bond_dissociation_enthalpy_kcal_per_mol": 98.3}
{"bond": "C-H", "radicals_formed": "C#CCCC(C)C[CH2] + [H] (hydrogen atom)", "bond_dissociation_enthalpy_kcal_per_mol": 101.4}